Reaction thermochemistry, computed (gas phase, 298.15 K, machine-learned potential, ±3 kJ/mol)

reaction                                                                                               type                                                   ΔH (kJ/mol)  ΔG (kJ/mol)  log10 K
COC(=O)C1COC(C=O)C1 + hydrogen peroxide (OO) -> COC(=O)C1COC(C(=O)O)C1 + water (O)                     oxidation of the C(=O)-H group with hydrogen peroxide  -369.0       -361.0       63.2
COC(=O)C1COC(CN)C1 + chlorine (ClCl) -> COC(=O)C1COC(Cl)(CN)C1 + hydrogen chloride (Cl)                chlorination of a saturated carbon                     -152.4       -149.0       26.1
COC(=O)C1COC(Cc2ccccc2)C1 + chlorine (ClCl) -> COC(=O)C1COC(Cc2ccc(Cl)cc2)C1 + hydrogen chloride (Cl)  chlorination of the aromatic ring                      -122.0       -121.0       21.2